# Reaction enthalpies from bond strengths (computed, gas phase, 298.15 K, bond dissociation enthalpies in kJ/mol, from a machine-learned potential, ±2 kJ/mol)

NC(CS)C(=O)O + chlorine, ClCl -> hydrogen chloride, Cl + NC(C(=O)O)C(S)Cl: ΔH -114.2 kJ/mol
  broken: H-C in NC(CS)C(=O)O 403.8, Cl-Cl in chlorine, ClCl 242.0
  formed: H-Cl in hydrogen chloride, Cl 431.1, C-Cl in NC(C(=O)O)C(S)Cl 328.9

NC(Cc1ccccc1)C[N+](=O)[O-] + hydrogen, [H][H] -> ammonia, N + O=[N+]([O-])CCCc1ccccc1: ΔH -68.7 kJ/mol
  broken: N-C in NC(Cc1ccccc1)C[N+](=O)[O-] 361.9, H-H in hydrogen, [H][H] 435.4
  formed: N-H in ammonia, N 448.6, C-H in O=[N+]([O-])CCCc1ccccc1 417.4